**Computed bond dissociation enthalpies (isolated molecules, 298.15 K, some bonds left out, from a machine-learned potential, ±0.5 kcal/mol)**

**CC(=O)Nc1csnn1**

bond,radicals formed,bond dissociation enthalpy (kcal/mol)
C-N,C[C]=O (acetyl radical) + [NH]c1csnn1,85.5
C-C,[CH3] (methyl radical) + O=[C]Nc1csnn1,90.3
C-H,[CH2]C(=O)Nc1csnn1 + [H] (hydrogen atom),98.0
N-H,CC(=O)[N]c1csnn1 + [H] (hydrogen atom),100.6
C-N,CC([NH])=O + [c]1csnn1,116.6
C-H,CC(=O)Nc1[c]snn1 + [H] (hydrogen atom),119.5

**N#Cc1c[nH]c(C2CC2)n1**

bond,radicals formed,bond dissociation enthalpy (kcal/mol)
N-H,N#CC1=C[N]C(C2CC2)=N1 + [H] (hydrogen atom),92.6
C-H,N#Cc1c[nH]c([C]2CC2)n1 + [H] (hydrogen atom),100.9
C-H,N#Cc1c[nH]c(C2[CH]C2)n1 + [H] (hydrogen atom),109.1
C-C,N#Cc1c[nH][c]n1 + [CH]1CC1,121.5
C-H,N#Cc1[c][nH]c(C2CC2)n1 + [H] (hydrogen atom),121.6
C-C,[C]#N + [c]1c[nH]c(C2CC2)n1,138.9

**CSc1cncnc1CSc1cccc([N+](=O)[O-])c1**

bond,radicals formed,bond dissociation enthalpy (kcal/mol)
C-S,[CH2]c1ncncc1SC + O=[N+]([O-])c1cccc([S])c1,58.7
C-S,[CH3] (methyl radical) + O=[N+]([O-])c1cccc(SCc2ncncc2[S])c1,68.7
C-H,CSc1cncnc1[CH]Sc1cccc([N+](=O)[O-])c1 + [H] (hydrogen atom),85.6
C-S,CSc1cncnc1C[S] + O=[N+]([O-])c1c[c]ccc1,87.4
C-S,C[S] + O=[N+]([O-])c1cccc(SCc2[c]cncn2)c1,88.4
C-C,CSc1[c]ncnc1 + [CH2]Sc1cccc([N+](=O)[O-])c1,92.3
C-H,[CH2]Sc1cncnc1CSc1cccc([N+](=O)[O-])c1 + [H] (hydrogen atom),94.5
C-H,CSc1[c]ncnc1CSc1cccc([N+](=O)[O-])c1 + [H] (hydrogen atom),105.7
C-H,CSc1cn[c]nc1CSc1cccc([N+](=O)[O-])c1 + [H] (hydrogen atom),109.3
C-H,CSc1cncnc1CSc1c[c]cc([N+](=O)[O-])c1 + [H] (hydrogen atom),113.6
C-H,CSc1cncnc1CSc1[c]ccc([N+](=O)[O-])c1 + [H] (hydrogen atom),114.3
C-H,CSc1cncnc1CSc1[c]c([N+](=O)[O-])ccc1 + [H] (hydrogen atom),115.1
C-H,CSc1cncnc1CSc1cc[c]c([N+](=O)[O-])c1 + [H] (hydrogen atom),115.7

**N[SiH2]CCCO**

bond,radicals formed,bond dissociation enthalpy (kcal/mol)
C-C,[CH2]C[SiH2]N + [CH2]O,85.7
C-C,[CH2][SiH2]N + [CH2]CO,88.4
C-Si,N[SiH2] + [CH2]CCO,88.7
Si-H,N[SiH]CCCO + [H] (hydrogen atom),92.3
C-H,N[SiH2]CC[CH]O + [H] (hydrogen atom),94.0
C-H,N[SiH2][CH]CCO + [H] (hydrogen atom),96.3
C-O,[CH2]CC[SiH2]N + [OH] (hydroxyl radical),96.3
C-H,N[SiH2]C[CH]CO + [H] (hydrogen atom),96.4
O-H,N[SiH2]CCC[O] + [H] (hydrogen atom),105.9
N-Si,[NH2] (amino radical) + OCCC[SiH2],107.9
N-H,[NH][SiH2]CCCO + [H] (hydrogen atom),110.1